Conformers, calculated (gas phase, atoms numbered as in the SMILES, hydrogens last, ±0.4 kJ/mol):

**CC(C)(C)C/C=C/CC=O**

conformer,shape,ΔE (kJ/mol)
1,C1-C2-C5-C6 -61°; C2-C5-C6-C7 116°; C6-C7-C8-C9 109°; C7-C8-C9-O10 117°,0.00
2,C1-C2-C5-C6 -178°; C2-C5-C6-C7 -113°; C6-C7-C8-C9 109°; C7-C8-C9-O10 117°,0.20
3,C1-C2-C5-C6 179°; C2-C5-C6-C7 113°; C6-C7-C8-C9 113°; C7-C8-C9-O10 -126°,1.50
4,C1-C2-C5-C6 60°; C2-C5-C6-C7 114°; C6-C7-C8-C9 -20°; C7-C8-C9-O10 116°,3.26
5,C1-C2-C5-C6 -63°; C2-C5-C6-C7 113°; C6-C7-C8-C9 28°; C7-C8-C9-O10 1°,7.80

**CC(C)(C)C/C=C/CCc1ccccc1**

conformer,shape,ΔE (kJ/mol)
1,C1-C2-C5-C6 -62°; C2-C5-C6-C7 112°; C6-C7-C8-C9 116°; C7-C8-C9-C10 -58°; C8-C9-C10-C11 125°,0.00
2,C1-C2-C5-C6 -60°; C2-C5-C6-C7 116°; C6-C7-C8-C9 121°; C7-C8-C9-C10 -58°; C8-C9-C10-C11 117°,0.13
3,C1-C2-C5-C6 -63°; C2-C5-C6-C7 111°; C6-C7-C8-C9 115°; C7-C8-C9-C10 63°; C8-C9-C10-C11 78°,3.36
4,C1-C2-C5-C6 -177°; C2-C5-C6-C7 -112°; C6-C7-C8-C9 112°; C7-C8-C9-C10 -66°; C8-C9-C10-C11 95°,4.75
5,C1-C2-C5-C6 -180°; C2-C5-C6-C7 -114°; C6-C7-C8-C9 -116°; C7-C8-C9-C10 -178°; C8-C9-C10-C11 -88°,4.83

**CC(C)(C)C/C=C\CCc1ccccc1**

conformer,shape,ΔE (kJ/mol)
1,C1-C2-C5-C6 -56°; C2-C5-C6-C7 -108°; C6-C7-C8-C9 -99°; C7-C8-C9-C10 70°; C8-C9-C10-C11 -93°,0.00
2,C1-C2-C5-C6 58°; C2-C5-C6-C7 -129°; C6-C7-C8-C9 124°; C7-C8-C9-C10 -68°; C8-C9-C10-C11 98°,0.45
3,C1-C2-C5-C6 -68°; C2-C5-C6-C7 -137°; C6-C7-C8-C9 115°; C7-C8-C9-C10 -70°; C8-C9-C10-C11 109°,0.87
4,C1-C2-C5-C6 -66°; C2-C5-C6-C7 101°; C6-C7-C8-C9 124°; C7-C8-C9-C10 180°; C8-C9-C10-C11 95°,4.07

**CC(C)(C)C/C=C\CF**

conformer,shape,ΔE (kJ/mol)
1,C1-C2-C5-C6 -65°; C2-C5-C6-C7 100°; C6-C7-C8-F9 131°,0.00
2,C1-C2-C5-C6 55°; C2-C5-C6-C7 104°; C6-C7-C8-F9 -118°,0.65
3,C1-C2-C5-C6 178°; C2-C5-C6-C7 109°; C6-C7-C8-F9 -11°,7.14
4,C1-C2-C5-C6 -180°; C2-C5-C6-C7 180°; C6-C7-C8-F9 0°,12.56

**CC(C)(C)C/C=C/CN[N+](=O)[O-]**

conformer,shape,ΔE (kJ/mol)
1,C1-C2-C5-C6 179°; C2-C5-C6-C7 113°; C6-C7-C8-N9 3°; C7-C8-N9-N10 66°; C8-N9-N10-O11 -152°,0.00
2,C1-C2-C5-C6 -62°; C2-C5-C6-C7 112°; C6-C7-C8-N9 112°; C7-C8-N9-N10 65°; C8-N9-N10-O11 -154°,1.24
3,C1-C2-C5-C6 62°; C2-C5-C6-C7 -115°; C6-C7-C8-N9 114°; C7-C8-N9-N10 66°; C8-N9-N10-O11 28°,1.35
4,C1-C2-C5-C6 179°; C2-C5-C6-C7 113°; C6-C7-C8-N9 115°; C7-C8-N9-N10 -178°; C8-N9-N10-O11 -25°,2.25
5,C1-C2-C5-C6 61°; C2-C5-C6-C7 -117°; C6-C7-C8-N9 115°; C7-C8-N9-N10 -179°; C8-N9-N10-O11 -26°,2.26

**CC(C)(C)C/C=C\CN[N+](=O)[O-]**

conformer,shape,ΔE (kJ/mol)
1,C1-C2-C5-C6 178°; C2-C5-C6-C7 106°; C6-C7-C8-N9 -108°; C7-C8-N9-N10 -65°; C8-N9-N10-O11 155°,0.00
2,C1-C2-C5-C6 67°; C2-C5-C6-C7 136°; C6-C7-C8-N9 -114°; C7-C8-N9-N10 72°; C8-N9-N10-O11 -151°,0.58
3,C1-C2-C5-C6 -179°; C2-C5-C6-C7 -108°; C6-C7-C8-N9 108°; C7-C8-N9-N10 -174°; C8-N9-N10-O11 -25°,0.80
4,C1-C2-C5-C6 -54°; C2-C5-C6-C7 -102°; C6-C7-C8-N9 -118°; C7-C8-N9-N10 178°; C8-N9-N10-O11 25°,1.72
5,C1-C2-C5-C6 57°; C2-C5-C6-C7 110°; C6-C7-C8-N9 85°; C7-C8-N9-N10 166°; C8-N9-N10-O11 25°,4.56